Letter cut from diamond, C15H20, heated, 1.5 ps at each temperature, calculated:

temperature (K): 300, 700, 1100, 1600, 2200
bonds left from before heating: 100%, 100%, 100%, 100%, 100%
pieces: 1, 1, 1, 1, 1
outcome: bends but holds, bends but holds, bends but holds, bends but holds, bends but holds